Effects of one substituent, computed (gas phase, 298.15 K, ±2 kJ/mol)

Bond dissociation enthalpy

substituent: molecule; product; bond dissociation enthalpy (kJ/mol)
mercapto: NCC(O)S; NC[C](O)S + [H]; 386
methoxycarbonyl: COC(=O)C(O)CN; COC(=O)[C](O)CN + [H]; 355
fluoromethyl: NCC(O)CF; NC[C](O)CF + [H]; 385
H: NCCO; NC[CH]O + [H]; 392
4-pyridyl: NCC(O)c1ccncc1; NC[C](O)c1ccncc1 + [H]; 342
2-hydroxyethyl: NCC(O)CCO; NC[C](O)CCO + [H]; 400
hydroxymethyl: NCC(O)CO; NC[C](O)CO + [H]; 394
chloro: NCC(O)Cl; NC[C](O)Cl + [H]; 405

methoxycarbonyl: COC(=O)CCCCC(C)=O; COC(=O)CC[CH]CC(C)=O + [H]; 411
benzyl: CC(=O)CCCCCc1ccccc1; CC(=O)C[CH]CCCc1ccccc1 + [H]; 413
tert-butyl: CC(=O)CCCCC(C)(C)C; CC(=O)C[CH]CCC(C)(C)C + [H]; 414
carboxy: CC(=O)CCCCC(=O)O; CC(=O)C[CH]CCC(=O)O + [H]; 416
isopropyl: CC(=O)CCCCC(C)C; CC(=O)C[CH]CCC(C)C + [H]; 415
methylthio: CSCCCCC(C)=O; CSCC[CH]CC(C)=O + [H]; 416
methylsulfonyl: CC(=O)CCCCS(C)(=O)=O; CC(=O)C[CH]CCS(C)(=O)=O + [H]; 413
hydroxymethyl: CC(=O)CCCCCO; CC(=O)C[CH]CCCO + [H]; 408

Deprotonation enthalpy

substituent: molecule; product; deprotonation enthalpy (kJ/mol)
acetamido: CC(=O)Nc1cccc2cc(Cl)[nH]c12; CC(=O)Nc1cccc2cc(Cl)[n-]c12; 1392
carboxy: O=C(O)c1cccc2cc(Cl)[nH]c12; O=C(O)c1cccc2cc(Cl)[n-]c12; 1364
dimethylamino: CN(C)c1cccc2cc(Cl)[nH]c12; CN(C)c1cccc2cc(Cl)[n-]c12; 1418
acetyl: CC(=O)c1cccc2cc(Cl)[nH]c12; CC(=O)c1cccc2cc(Cl)[n-]c12; 1409
nitro: O=[N+]([O-])c1cccc2cc(Cl)[nH]c12; O=[N+]([O-])c1cccc2cc(Cl)[n-]c12; 1401
fluoro: Fc1cccc2cc(Cl)[nH]c12; Fc1cccc2cc(Cl)[n-]c12; 1406
phenyl: Clc1cc2cccc(-c3ccccc3)c2[nH]1; Clc1cc2cccc(-c3ccccc3)c2[n-]1; 1409
benzyl: Clc1cc2cccc(Cc3ccccc3)c2[nH]1; Clc1cc2cccc(Cc3ccccc3)c2[n-]1; 1411